Conformers of NC[C@]1(CC(=O)C2CCCC2)CCC[C@H]2CCCCC[C@@H]2CC1 (calculated, gas phase, atoms numbered as in the SMILES, hydrogens last, from a machine-learned potential, ±0.1 kcal/mol)

{"conformer": "1", "shape": "H24-N1-C2-C3 -157°; N1-C2-C3-C4 -52°; C2-C3-C4-C5 -55°; C3-C4-C5-O6 79°; C4-C5-C7-C8 166°", "relative_energy_kcal_per_mol": 0.00}
{"conformer": "2", "shape": "H24-N1-C2-C3 -159°; N1-C2-C3-C4 -52°; C2-C3-C4-C5 -52°; C3-C4-C5-O6 82°; C4-C5-C7-C8 176°; hydrogen bond N1-H···O6 2.24 Å", "relative_energy_kcal_per_mol": 1.37}
{"conformer": "3", "shape": "H24-N1-C2-C3 -160°; N1-C2-C3-C4 -53°; C2-C3-C4-C5 -50°; C3-C4-C5-O6 91°; C4-C5-C7-C8 136°; hydrogen bond N1-H···O6 2.23 Å", "relative_energy_kcal_per_mol": 2.36}
{"conformer": "4", "shape": "H24-N1-C2-C3 71°; N1-C2-C3-C4 86°; C2-C3-C4-C5 -71°; C3-C4-C5-O6 24°; C4-C5-C7-C8 76°; hydrogen bond N1-H···O6 2.04 Å", "relative_energy_kcal_per_mol": 2.43}
{"conformer": "5", "shape": "H24-N1-C2-C3 -80°; N1-C2-C3-C4 -51°; C2-C3-C4-C5 -53°; C3-C4-C5-O6 -15°; C4-C5-C7-C8 168°", "relative_energy_kcal_per_mol": 2.59}